# Computed electron affinities of radicals (gas phase, 298.15 K, ±2 kJ/mol)

radical                             anion                                electron affinity (kJ/mol)
CS[CH]C(=O)N(C)C                    CS[CH-]C(=O)N(C)C                    156
CS[CH]C(=O)N(C)CC(C)C               CS[CH-]C(=O)N(C)CC(C)C               159
COc1ccc([CH]C(=O)N(C)CCF)cc1        COc1ccc([CH-]C(=O)N(C)CCF)cc1        173
COc1ccc(CN(C)C(=O)[CH]OC(C)=O)cc1   COc1ccc(CN(C)C(=O)[CH-]OC(C)=O)cc1   174
CSCC(=O)N(C)[CH]C#N                 CSCC(=O)N(C)[CH-]C#N                 180
CS[CH]C(=O)N(C)CC#N                 CS[CH-]C(=O)N(C)CC#N                 197
[CH2]C(=O)OCC(=O)N(C)Cc1ccc(OC)cc1  [CH2-]C(=O)OCC(=O)N(C)Cc1ccc(OC)cc1  215